Computed reaction energies (gas phase, 298.15 K, ±2 kJ/mol)

{"reaction": "C=CC1CC1P(C)C + O -> CC(O)C1CC1P(C)C", "delta_h_kj_per_mol": -54}
{"reaction": "C=CC1CC1P(C)C + Cl -> CC(Cl)C1CC1P(C)C", "delta_h_kj_per_mol": -77}
{"reaction": "C=CC1CC1P(C)C + [H][H] -> C=CCCCP(C)C", "delta_h_kj_per_mol": -136}
{"reaction": "C=CC1CC1P(C)C + O -> CP(C)C1CC1CCO", "delta_h_kj_per_mol": -37}